Reaction enthalpies from bond strengths (computed, isolated molecules, 298.15 K, bond dissociation enthalpies in kcal/mol, machine-learned potential, ±0.6 kcal/mol)

CCCNS(=O)(=O)CC(N)=O + hydrogen peroxide, OO → CCCNS(=O)(=O)CC(=O)O + hydroxylamine, NO
Broken: C-N in CCCNS(=O)(=O)CC(N)=O 102.2, O-O in hydrogen peroxide, OO 50.1
Formed: C-O in CCCNS(=O)(=O)CC(=O)O 110.2, N-O in hydroxylamine, NO 63.6
ΔH = 152.3 - 173.8 = -21.5 kcal/mol